**Electron affinities of radicals (computed, isolated molecules, 298.15 K, ±0.5 kcal/mol)**

radical: anion; electron affinity (kcal/mol)
[CH2]C(=O)Oc1ccc(OC)o1: [CH2-]C(=O)Oc1ccc(OC)o1; 50.5